## Computed reaction enthalpies from bond strengths (gas phase, 298.15 K, bond dissociation enthalpies in kcal/mol, from a machine-learned potential, ±0.5 kcal/mol)

CC1C=CCCC1C + Cl → CC1CCC=CC1CCl + [H][H]: ΔH 15.6 kcal/mol
  broken: C-H in CC1C=CCCC1C 101.9, Cl-H in Cl 103.0
  formed: C-Cl in CC1CCC=CC1CCl 85.2, H-H in [H][H] 104.1

CC(=O)n1cnnn1 + F → CC(=O)F + c1nnn[nH]1: ΔH 1.1 kcal/mol
  broken: C-N in CC(=O)n1cnnn1 98.1, F-H in F 136.3
  formed: C-F in CC(=O)F 121.7, N-H in c1nnn[nH]1 111.6